## Reaction enthalpies from bond strengths (computed, gas phase, 298.15 K, bond dissociation enthalpies in kJ/mol, ±2 kJ/mol)

OOCCC(F)(F)F + water (O) -> OC(F)(F)F + CCOO: ΔH 11.1 kJ/mol
  broken: C-C in OOCCC(F)(F)F 423.3, O-H in water (O) 496.4
  formed: C-O in OC(F)(F)F 479.6, C-H in CCOO 429.0

OOCCCCl + bromine (BrBr) -> hydrogen bromide (Br) + OOCCC(Cl)Br: ΔH -36.3 kJ/mol
  broken: H-C in OOCCCCl 410.4, Br-Br in bromine (BrBr) 192.5
  formed: H-Br in hydrogen bromide (Br) 364.7, C-Br in OOCCC(Cl)Br 274.5

OOCCc1cccs1 + hydrogen peroxide (OO) -> OCCOO + 2-hydroxythiophene (Oc1cccs1): ΔH -199.9 kJ/mol
  broken: C-C in OOCCc1cccs1 454.6, O-O in hydrogen peroxide (OO) 209.5
  formed: C-O in OCCOO 401.4, C-O in 2-hydroxythiophene (Oc1cccs1) 462.6